# Conformers (computed, isolated molecules, atoms numbered as in the SMILES, hydrogens last, ±0.1 kcal/mol)

## C=C(/C=C/c1ccc(N)cc1)CO

conformer: shape | energy above the lowest (kcal/mol)
1: C1-C2-C3-C4 178°; C3-C4-C5-C6 -6°; C7-C8-N9-H20 27°; C1-C2-C12-O13 -116°; C2-C12-O13-H26 51° | 0.00
2: C1-C2-C3-C4 179°; C3-C4-C5-C6 175°; C7-C8-N9-H20 156°; C1-C2-C12-O13 -117°; C2-C12-O13-H26 52° | 0.00
3: C1-C2-C3-C4 -178°; C3-C4-C5-C6 2°; C7-C8-N9-H20 -157°; C1-C2-C12-O13 -4°; C2-C12-O13-H26 -63° | 0.33
4: C1-C2-C3-C4 179°; C3-C4-C5-C6 -9°; C7-C8-N9-H20 27°; C1-C2-C12-O13 -116°; C2-C12-O13-H26 178° | 1.77
5: C1-C2-C3-C4 -27°; C3-C4-C5-C6 -7°; C7-C8-N9-H20 157°; C1-C2-C12-O13 126°; C2-C12-O13-H26 -54° | 2.35

## CS[C@H]1SCSC[C@@H]1C(F)(F)S(C)(=O)=O

1: C1-S2-C3-S4 71°; C7-C8-C9-F10 -70°; C8-C9-S12-C13 -174° | 0.00
2: C1-S2-C3-S4 83°; C7-C8-C9-F10 170°; C8-C9-S12-C13 -173°; S2 on C3 equatorial; C9 on C8 equatorial | 0.71
3: C1-S2-C3-S4 74°; C7-C8-C9-F10 55°; C8-C9-S12-C13 -56° | 1.13
4: C1-S2-C3-S4 -70°; C7-C8-C9-F10 54°; C8-C9-S12-C13 -174°; S2 on C3 equatorial; C9 on C8 equatorial | 1.44
5: C1-S2-C3-S4 167°; C7-C8-C9-F10 -73°; C8-C9-S12-C13 -174° | 2.19

## NCC(=O)c1cccc(CO)c1

1: H13-N1-C2-C3 58°; N1-C2-C3-O4 1°; C2-C3-C5-C6 2°; C8-C9-C10-O11 46°; C9-C10-O11-H22 60° | 0.00
2: H13-N1-C2-C3 -59°; N1-C2-C3-O4 0°; C2-C3-C5-C6 179°; C8-C9-C10-O11 137°; C9-C10-O11-H22 -60° | 0.11
3: H13-N1-C2-C3 -59°; N1-C2-C3-O4 0°; C2-C3-C5-C6 179°; C8-C9-C10-O11 177°; C9-C10-O11-H22 180° | 0.57
4: H13-N1-C2-C3 59°; N1-C2-C3-O4 0°; C2-C3-C5-C6 3°; C8-C9-C10-O11 7°; C9-C10-O11-H22 -177° | 0.59
5: H13-N1-C2-C3 -56°; N1-C2-C3-O4 1°; C2-C3-C5-C6 -1°; C8-C9-C10-O11 -127°; C9-C10-O11-H22 55° | 0.61